**Geometry of O/N=C/Cc1ccc(Cl)cc1, C8H8ClNO (computed, gas phase, Å, at the energy minimum)**

Rotational constants (GHz): 2.817, 0.372, 0.342

19
O/N=C/Cc1ccc(Cl)cc1 C8H8ClNO
H -1.696 -0.442 3.264
C -0.004 0.391 0.430
C -1.014 0.118 -0.494
Cl -4.033 -1.113 1.805
C -2.255 -0.345 -0.079
H 2.263 -1.050 -0.659
H 2.868 -0.348 -3.803
H -3.038 -0.553 -0.793
C -0.260 0.183 1.782
H -0.826 0.269 -1.549
N 2.172 0.301 -2.201
H 1.988 1.056 0.817
C 1.984 -0.053 -0.993
C 1.336 0.902 -0.045
O 2.765 -0.739 -2.933
H 0.513 0.388 2.511
C -2.486 -0.541 1.277
C -1.498 -0.282 2.215
H 1.221 1.860 -0.552